**Bond strengths, calculated (isolated molecules, 298.15 K, machine-learned potential, ±0.5 kcal/mol)**

NC(=O)COC(=O)CBr:

{"bond": "C-Br", "radicals_formed": "[CH2]C(=O)OCC(N)=O + [Br]", "bond_dissociation_enthalpy_kcal_per_mol": 63.6}
{"bond": "C-O", "radicals_formed": "[CH2]C(N)=O + [O]C(=O)CBr", "bond_dissociation_enthalpy_kcal_per_mol": 86.1}
{"bond": "C-C", "radicals_formed": "N[C]=O + [CH2]OC(=O)CBr", "bond_dissociation_enthalpy_kcal_per_mol": 86.7}
{"bond": "C-C", "radicals_formed": "NC(=O)CO[C]=O + [CH2]Br", "bond_dissociation_enthalpy_kcal_per_mol": 90.4}
{"bond": "C-H", "radicals_formed": "NC(=O)COC(=O)[CH]Br + [H]", "bond_dissociation_enthalpy_kcal_per_mol": 94.1}
{"bond": "C-H", "radicals_formed": "NC(=O)[CH]OC(=O)CBr + [H]", "bond_dissociation_enthalpy_kcal_per_mol": 95.1}
{"bond": "C-O", "radicals_formed": "NC(=O)C[O] + O=[C]CBr", "bond_dissociation_enthalpy_kcal_per_mol": 96.4}
{"bond": "C-N", "radicals_formed": "[NH2] + O=[C]COC(=O)CBr", "bond_dissociation_enthalpy_kcal_per_mol": 101.0}
{"bond": "N-H", "radicals_formed": "[NH]C(=O)COC(=O)CBr + [H]", "bond_dissociation_enthalpy_kcal_per_mol": 114.0}

NC(=O)COC(=O)CC(=O)O:

{"bond": "C-C", "radicals_formed": "N[C]=O + [CH2]OC(=O)CC(=O)O", "bond_dissociation_enthalpy_kcal_per_mol": 89.3}
{"bond": "C-C", "radicals_formed": "[CH2]C(=O)OCC(N)=O + O=[C]O", "bond_dissociation_enthalpy_kcal_per_mol": 89.3}
{"bond": "C-O", "radicals_formed": "[CH2]C(N)=O + [O]C(=O)CC(=O)O", "bond_dissociation_enthalpy_kcal_per_mol": 89.5}
{"bond": "C-C", "radicals_formed": "NC(=O)CO[C]=O + [CH2]C(=O)O", "bond_dissociation_enthalpy_kcal_per_mol": 90.5}
{"bond": "C-H", "radicals_formed": "NC(=O)[CH]OC(=O)CC(=O)O + [H]", "bond_dissociation_enthalpy_kcal_per_mol": 96.6}
{"bond": "C-H", "radicals_formed": "NC(=O)COC(=O)[CH]C(=O)O + [H]", "bond_dissociation_enthalpy_kcal_per_mol": 96.9}
{"bond": "C-O", "radicals_formed": "NC(=O)C[O] + O=[C]CC(=O)O", "bond_dissociation_enthalpy_kcal_per_mol": 101.4}
{"bond": "C-N", "radicals_formed": "[NH2] + O=[C]COC(=O)CC(=O)O", "bond_dissociation_enthalpy_kcal_per_mol": 103.1}
{"bond": "C-O", "radicals_formed": "NC(=O)COC(=O)C[C]=O + [OH]", "bond_dissociation_enthalpy_kcal_per_mol": 110.9}
{"bond": "O-H", "radicals_formed": "NC(=O)COC(=O)CC([O])=O + [H]", "bond_dissociation_enthalpy_kcal_per_mol": 112.6}
{"bond": "N-H", "radicals_formed": "[NH]C(=O)COC(=O)CC(=O)O + [H]", "bond_dissociation_enthalpy_kcal_per_mol": 116.3}